**Reaction energies, computed (gas phase, 298.15 K, machine-learned potential, ±0.8 kcal/mol)**

reaction: reaction enthalpy (kcal/mol) | Gibbs energy of reaction (kcal/mol)
C=C(C=Cc1ccncc1)OC(C)=O + chlorine, ClCl -> C=C(C=Cc1ccncc1Cl)OC(C)=O + hydrogen chloride, Cl: -27.9 | -27.0